Conformers (calculated, gas phase, atoms numbered as in the SMILES, hydrogens last, from a machine-learned potential, ±0.1 kcal/mol)

N[C@](O)(C[N+](=O)[O-])c1ccco1:

| conformer | shape | relative energy (kcal/mol) |
| --- | --- | --- |
| 1 | H13-N1-C2-O3 -172°; N1-C2-O3-H15 -69°; N1-C2-C4-N5 51°; C2-C4-N5-O6 -122°; N1-C2-C8-C9 -125°; hydrogen bond O3-H···O7 2.02 Å | 0.00 |
| 2 | H13-N1-C2-O3 -70°; N1-C2-O3-H15 -169°; N1-C2-C4-N5 -176°; C2-C4-N5-O6 145°; N1-C2-C8-C9 -104°; hydrogen bond O3-H···O7 1.97 Å | 0.11 |
| 3 | H13-N1-C2-O3 54°; N1-C2-O3-H15 -67°; N1-C2-C4-N5 55°; C2-C4-N5-O6 -149°; N1-C2-C8-C9 -123°; hydrogen bond O3-H···O7 2.08 Å | 0.22 |
| 4 | H13-N1-C2-O3 -155°; N1-C2-O3-H15 32°; N1-C2-C4-N5 63°; C2-C4-N5-O6 -62°; N1-C2-C8-C9 -128°; hydrogen bond N1-H···O6 2.12 Å | 0.79 |
| 5 | H13-N1-C2-O3 55°; N1-C2-O3-H15 55°; N1-C2-C4-N5 -68°; C2-C4-N5-O6 62°; N1-C2-C8-C9 -10° | 1.73 |

N[C@](O)(C[SiH3])CCO:

| conformer | shape | relative energy (kcal/mol) |
| --- | --- | --- |
| 1 | H9-N1-C2-O3 -55°; N1-C2-O3-H11 74°; N1-C2-C4-Si5 -42°; N1-C2-C6-C7 -48°; C2-C6-C7-O8 -53°; hydrogen bond O3-H···O8 1.99 Å | 0.00 |
| 2 | H9-N1-C2-O3 -54°; N1-C2-O3-H11 73°; N1-C2-C4-Si5 166°; N1-C2-C6-C7 -47°; C2-C6-C7-O8 -53°; hydrogen bond O3-H···O8 1.99 Å | 0.46 |
| 3 | H9-N1-C2-O3 -58°; N1-C2-O3-H11 162°; N1-C2-C4-Si5 73°; N1-C2-C6-C7 173°; C2-C6-C7-O8 56°; hydrogen bond O3-H···O8 1.93 Å | 0.71 |
| 4 | H9-N1-C2-O3 -68°; N1-C2-O3-H11 61°; N1-C2-C4-Si5 -50°; N1-C2-C6-C7 176°; C2-C6-C7-O8 63°; hydrogen bond O8-H···O3 2.01 Å | 0.94 |
| 5 | H9-N1-C2-O3 163°; N1-C2-O3-H11 -39°; N1-C2-C4-Si5 154°; N1-C2-C6-C7 -64°; C2-C6-C7-O8 -74°; hydrogen bond O8-H···O3 1.97 Å | 1.23 |

N[C@](O)(C[SiH3])c1ccc(C(F)(F)F)cc1:

| conformer | shape | relative energy (kcal/mol) |
| --- | --- | --- |
| 1 | H16-N1-C2-O3 54°; N1-C2-O3-H18 62°; N1-C2-C4-Si5 71°; N1-C2-C6-C7 -153°; C8-C9-C10-F11 -92° | 0.00 |
| 2 | H16-N1-C2-O3 53°; N1-C2-O3-H18 58°; N1-C2-C4-Si5 -179°; N1-C2-C6-C7 41°; C8-C9-C10-F11 -29° | 0.45 |
| 3 | H16-N1-C2-O3 -67°; N1-C2-O3-H18 -48°; N1-C2-C4-Si5 48°; N1-C2-C6-C7 57°; C8-C9-C10-F11 -32° | 0.92 |
| 4 | H16-N1-C2-O3 -77°; N1-C2-O3-H18 -40°; N1-C2-C4-Si5 161°; N1-C2-C6-C7 -122°; C8-C9-C10-F11 -140° | 0.97 |
| 5 | H16-N1-C2-O3 -156°; N1-C2-O3-H18 34°; N1-C2-C4-Si5 177°; N1-C2-C6-C7 -121°; C8-C9-C10-F11 -148° | 1.63 |

N[C@](O)(C[SiH3])c1ccc(F)cc1:

| conformer | shape | relative energy (kcal/mol) |
| --- | --- | --- |
| 1 | H13-N1-C2-O3 53°; N1-C2-O3-H15 64°; N1-C2-C4-Si5 71°; N1-C2-C6-C7 -153° | 0.00 |
| 2 | H13-N1-C2-O3 53°; N1-C2-O3-H15 60°; N1-C2-C4-Si5 -178°; N1-C2-C6-C7 -142° | 0.37 |
| 3 | H13-N1-C2-O3 57°; N1-C2-O3-H15 -164°; N1-C2-C4-Si5 -174°; N1-C2-C6-C7 -130° | 0.87 |
| 4 | H13-N1-C2-O3 65°; N1-C2-O3-H15 -72°; N1-C2-C4-Si5 62°; N1-C2-C6-C7 41° | 1.34 |
| 5 | H13-N1-C2-O3 176°; N1-C2-O3-H15 54°; N1-C2-C4-Si5 71°; N1-C2-C6-C7 16° | 2.12 |

N[C@](O)(C[SiH3])c1ccccc1:

| conformer | shape | relative energy (kcal/mol) |
| --- | --- | --- |
| 1 | H12-N1-C2-O3 -67°; N1-C2-O3-H14 66°; N1-C2-C4-Si5 72°; N1-C2-C6-C7 -154° | 0.00 |
| 2 | H12-N1-C2-O3 52°; N1-C2-O3-H14 61°; N1-C2-C4-Si5 -178°; N1-C2-C6-C7 -141° | 0.38 |
| 3 | H12-N1-C2-O3 -68°; N1-C2-O3-H14 -46°; N1-C2-C4-Si5 47°; N1-C2-C6-C7 -122° | 1.03 |
| 4 | H12-N1-C2-O3 68°; N1-C2-O3-H14 -72°; N1-C2-C4-Si5 -60°; N1-C2-C6-C7 22° | 1.19 |
| 5 | H12-N1-C2-O3 -156°; N1-C2-O3-H14 35°; N1-C2-C4-Si5 177°; N1-C2-C6-C7 61° | 1.51 |

N[C@](O)(Cc1ccc(Cl)cc1)[C@H]1CO1:

| conformer | shape | relative energy (kcal/mol) |
| --- | --- | --- |
| 1 | H15-N1-C2-O3 -64°; N1-C2-O3-H17 77°; N1-C2-C4-C5 -175°; C2-C4-C5-C6 101°; N1-C2-C12-C13 -154°; hydrogen bond O3-H···O14 2.16 Å | 0.00 |
| 2 | H15-N1-C2-O3 -65°; N1-C2-O3-H17 72°; N1-C2-C4-C5 56°; C2-C4-C5-C6 -98°; N1-C2-C12-C13 -154°; hydrogen bond O3-H···O14 2.22 Å | 0.07 |
| 3 | H15-N1-C2-O3 -70°; N1-C2-O3-H17 74°; N1-C2-C4-C5 -72°; C2-C4-C5-C6 -102°; N1-C2-C12-C13 -154°; hydrogen bond O3-H···O14 2.18 Å | 0.92 |
| 4 | H15-N1-C2-O3 -165°; N1-C2-O3-H17 37°; N1-C2-C4-C5 50°; C2-C4-C5-C6 -102°; N1-C2-C12-C13 -29° | 1.47 |
| 5 | H15-N1-C2-O3 -169°; N1-C2-O3-H17 45°; N1-C2-C4-C5 -177°; C2-C4-C5-C6 102°; N1-C2-C12-C13 -25° | 2.19 |